## Calculated geometry (isolated molecules, Å, at the energy minimum)

27
C9H14O4
C 2.4605 -0.3614 0.8369
C 3.1363 0.8964 0.3992
H -4.8127 -0.3513 1.5067
C -1.6794 -0.1790 -1.3044
H 4.8730 2.1037 1.0783
C 0.3638 -0.2241 -0.1771
H -2.6387 -1.8071 -0.2763
H 4.3381 1.5939 -1.3316
C -2.6336 -0.7144 -0.2601
H 5.0265 0.3222 1.4117
H 2.5044 1.7713 0.3626
H -1.9929 -0.4655 -2.3024
C 4.2421 0.7978 -0.6105
H -2.3111 -0.4146 0.7387
H -5.1157 -1.7734 0.5241
H -6.0548 -0.2875 0.2315
H 4.4838 -0.1867 -0.9828
H 3.1854 -1.1658 0.9410
H -1.6072 0.9032 -1.2494
O -4.3181 0.5095 -1.4113
C 4.5638 1.1021 0.8247
O -0.3738 -0.7603 -1.1477
C -5.0822 -0.6838 0.5042
C -4.0445 -0.2207 -0.4834
O 0.0250 0.6729 0.5539
H 1.9283 -0.2233 1.7758
O 1.5337 -0.8544 -0.1525

Structure: CC(=O)CCOC(=O)OCC1CC1

21
C6H12O2S
C 0.7626 -1.0267 0.4870
H -1.8354 -0.8712 -0.7583
C 0.6821 0.0384 -0.6227
H 0.6388 -0.3796 -1.6261
H 1.7814 1.6593 -2.8336
O -1.8861 -1.7692 -0.4141
C -1.6333 -1.7077 0.9790
H 1.6711 -0.9008 1.0740
H -2.5362 -1.4033 1.5201
S 2.1177 1.1306 -0.5061
H 2.5060 2.9898 -1.9134
H -1.3869 -2.7237 1.2868
H 0.7680 2.6648 -1.7643
H -0.1713 1.3800 1.5108
H -1.8564 0.9523 1.1201
O -0.5414 0.7399 -0.4265
C -0.8137 0.6765 0.9754
H 0.7590 -2.0281 0.0624
C 1.7468 2.2122 -1.8971
H -0.2823 -0.8662 2.4062
C -0.4904 -0.7674 1.3403

Structure: CS[C@H]1C[C@H](CO)CO1